# Isomers (computed, isolated molecules, 298.15 K)

## C8H14O4S (±0.6 kcal/mol)

isomer: enthalpy above the lowest of these (kcal/mol)
- C=CC[C@@H](CS(C)(=O)=O)OC(C)=O: 27.3
- CC(=O)C[C@@H](CCC=O)S(C)(=O)=O: 26.2
- CS(=O)(=O)C[C@@H](C(=O)O)C1CCC1: 25.6
- COC(=O)[C@@H]1CCC[C@H]1S(C)(=O)=O: 14.4
- CS(=O)(=O)[C@@H]1CCC[C@@H](C(=O)O)C1: 0.0

## C6H7BrO2 (±0.19 kcal/mol)

- C=C[C@@H]1C[C@H](Br)C(=O)O1: 1.2
- C=C[C@@H]1C[C@@H](Br)C(=O)O1: 0.0

## C12H11Cl (±0.2 kcal/mol)

- CC#C/C=C(/C)c1ccc(Cl)cc1: 1.1
- CC#C/C=C(\C)c1ccc(Cl)cc1: 0.0

## C6H5N7 (±0.2 kcal/mol)

- C(=C\c1nnn[nH]1)/c1ccnnn1: 2.3
- C(=C/c1nnn[nH]1)/c1ccnnn1: 0.0

## C10H14O2 (±0.2 kcal/mol)

- CC#C[C@@H]1CC[C@@H](CC(=O)O)C1: 0.7
- CC#C[C@@H]1CC[C@H](CC(=O)O)C1: 0.0

## C8H13BO3 (±0.2 kcal/mol)

- C=C[C@@H](O/C=C/B(O)O)C1CC1: 1.5
- C=C[C@@H](O/C=C\B(O)O)C1CC1: 0.0

## C3H5BN2O6 (±0.2 kcal/mol)

- O=C(CB(O)O)O/N=C\[N+](=O)[O-]: 1.3
- O=C(CB(O)O)O/N=C/[N+](=O)[O-]: 0.0

## C14H16 (±0.2 kcal/mol)

- C=C(C)/C=C\[C@@H]1C[C@@H]1c1ccccc1: 4.4
- C=C(C)/C=C\[C@@H]1C[C@H]1c1ccccc1: 2.6
- C=C(C)/C=C/[C@@H]1C[C@H]1c1ccccc1: 0.4
- C=C(C)/C=C/[C@@H]1C[C@@H]1c1ccccc1: 0.0